Reaction thermochemistry (calculated, gas phase, 298.15 K, ±4 kJ/mol):

reaction	type	heat of reaction (kJ/mol)
C#Cc1ccc2cc(C(=O)O)oc2c1 + ClCl ⇌ C#Cc1ccc2cc(C(=O)O)oc2c1Cl + Cl	chlorination of the aromatic ring	-110
C#Cc1ccc2cc(C(=O)O)oc2c1 + O[N+](=O)[O-] ⇌ C#Cc1cc([N+](=O)[O-])c2cc(C(=O)O)oc2c1 + O	nitration of the aromatic ring with nitric acid	-119
C#Cc1ccc2cc(C(=O)O)oc2c1 + ClCl ⇌ C#Cc1cc(Cl)c2cc(C(=O)O)oc2c1 + Cl	chlorination of the aromatic ring	-120
C#Cc1ccc2cc(C(=O)O)oc2c1 + O[N+](=O)[O-] ⇌ C#Cc1ccc2cc(C(=O)O)oc2c1[N+](=O)[O-] + O	nitration of the aromatic ring with nitric acid	-84
C#Cc1ccc2cc(C(=O)O)oc2c1 + CO ⇌ C#Cc1ccc2cc(C(=O)OC)oc2c1 + O	esterification with methanol	-22
C#Cc1ccc2cc(C(=O)O)oc2c1 ⇌ C#Cc1ccc2ccoc2c1 + O=C=O	loss of carbon dioxide	-26
C#Cc1ccc2cc(C(=O)O)oc2c1 + CN ⇌ C#Cc1ccc2cc(C(=O)NC)oc2c1 + O	condensation of the acid with methylamine	-42
C#Cc1ccc2cc(C(=O)O)oc2c1 + C ⇌ C#Cc1ccc2cc(C)oc2c1 + O=CO	exchange of groups with methane	17
C#Cc1ccc2cc(C(C)=O)oc2c1 + C#N ⇌ C#Cc1ccc2cc(C(C)(O)C#N)oc2c1	addition of hydrogen cyanide to the carbonyl group	-30
C#Cc1ccc2cc(C(C)=O)oc2c1 + O[N+](=O)[O-] ⇌ C#Cc1cc2oc(C(C)=O)cc2cc1[N+](=O)[O-] + O	nitration of the aromatic ring with nitric acid	-102
C#Cc1ccc2cc(C(C)=O)oc2c1 + ClCl ⇌ C#Cc1ccc2c(Cl)c(C(C)=O)oc2c1 + Cl	chlorination of the aromatic ring	-104
C#Cc1ccc2cc(C(C)=O)oc2c1 + CO ⇌ C#Cc1ccc2cc(C(C)(O)OC)oc2c1	addition of methanol to the carbonyl group	-30
C#Cc1ccc2cc(C(C)=O)oc2c1 + C ⇌ C#C + CC(=O)c1cc2ccc(C)cc2o1	exchange of groups with methane	33
C#Cc1ccc2cc(C(C)=O)oc2c1 + NO ⇌ C#Cc1ccc2cc(C(C)=NO)oc2c1 + O	oxime formation	-47
C#Cc1ccc2cc(C(C)=O)oc2c1 + [H][H] ⇌ C=Cc1ccc2cc(C(C)=O)oc2c1	hydrogenation of the C#C bond to C=C	-172
C#Cc1ccc2cc(C(C)=O)oc2c1 + O[N+](=O)[O-] ⇌ C#Cc1ccc2c([N+](=O)[O-])c(C(C)=O)oc2c1 + O	nitration of the aromatic ring with nitric acid	-83
C#Cc1ccc2cc(C(C)C)oc2c1 + ClCl ⇌ C#Cc1ccc2c(Cl)c(C(C)C)oc2c1 + Cl	chlorination of the aromatic ring	-114
C#Cc1ccc2cc(C(C)C)oc2c1 + O[N+](=O)[O-] ⇌ C#Cc1ccc2cc(C(C)C)oc2c1[N+](=O)[O-] + O	nitration of the aromatic ring with nitric acid	-91
C#Cc1ccc2cc(C(C)C)oc2c1 + [H][H] ⇌ C=Cc1ccc2cc(C(C)C)oc2c1	hydrogenation of the C#C bond to C=C	-172
C#Cc1ccc2cc(C(C)C)oc2c1 + C ⇌ C#C + Cc1ccc2cc(C(C)C)oc2c1	exchange of groups with methane	36
C#Cc1ccc2cc(C(C)C)oc2c1 + ClCl ⇌ C#Cc1ccc2cc(C(C)(C)Cl)oc2c1 + Cl	chlorination of a saturated carbon	-128
C#Cc1ccc2cc(C(C)C)oc2c1 + ClCl ⇌ C#Cc1ccc2cc(C(C)C)oc2c1Cl + Cl	chlorination of the aromatic ring	-113
C#Cc1ccc2cc(C(C)C)oc2c1 + C ⇌ C#Cc1ccc2cc(CC)oc2c1 + CC	exchange of groups with methane	17
C#Cc1ccc2cc(C(C)C)oc2c1 + O[N+](=O)[O-] ⇌ C#Cc1cc([N+](=O)[O-])c2cc(C(C)C)oc2c1 + O	nitration of the aromatic ring with nitric acid	-126
C#Cc1ccc2cc(C(F)(F)F)oc2c1 + O[N+](=O)[O-] ⇌ C#Cc1cc2oc(C(F)(F)F)cc2cc1[N+](=O)[O-] + O	nitration of the aromatic ring with nitric acid	-101
C#Cc1ccc2cc(C(F)(F)F)oc2c1 + C ⇌ C#Cc1ccc2cc(C)oc2c1 + FC(F)F	exchange of groups with methane	-5
C#Cc1ccc2cc(C(F)(F)F)oc2c1 + C ⇌ C#C + Cc1ccc2cc(C(F)(F)F)oc2c1	exchange of groups with methane	32
C#Cc1ccc2cc(C(F)(F)F)oc2c1 + O[N+](=O)[O-] ⇌ C#Cc1cc([N+](=O)[O-])c2cc(C(F)(F)F)oc2c1 + O	nitration of the aromatic ring with nitric acid	-118
C#Cc1ccc2cc(C(F)(F)F)oc2c1 + ClCl ⇌ C#Cc1cc2oc(C(F)(F)F)cc2cc1Cl + Cl	chlorination of the aromatic ring	-113
C#Cc1ccc2cc(C(F)(F)F)oc2c1 + [H][H] ⇌ C=Cc1ccc2cc(C(F)(F)F)oc2c1	hydrogenation of the C#C bond to C=C	-173
C#Cc1ccc2cc(C(F)(F)F)oc2c1 + ClCl ⇌ C#Cc1ccc2c(Cl)c(C(F)(F)F)oc2c1 + Cl	chlorination of the aromatic ring	-97